Bonds broken and formed, computed (isolated molecules, 298.15 K, bond dissociation enthalpies in kcal/mol, machine-learned potential, ±0.5 kcal/mol)

CC(=O)c1cnc(C(=O)O)cn1 + hydrogen chloride (Cl) -> CC(=O)c1cnc(C(=O)O)c(Cl)n1 + hydrogen ([H][H])
Broken: C-H in CC(=O)c1cnc(C(=O)O)cn1 110.5, Cl-H in hydrogen chloride (Cl) 103.0
Formed: C-Cl in CC(=O)c1cnc(C(=O)O)c(Cl)n1 89.8, H-H in hydrogen ([H][H]) 104.1
ΔH = 213.5 - 193.9 = 19.6 kcal/mol

C#CCC(C)C(=O)O + hydrogen peroxide (OO) -> hydroxymethylacetylene (C#CCO) + lactic acid (CC(O)C(=O)O)
Broken: C-C in C#CCC(C)C(=O)O 71.1, O-O in hydrogen peroxide (OO) 50.1
Formed: C-O in hydroxymethylacetylene (C#CCO) 80.6, C-O in lactic acid (CC(O)C(=O)O) 89.0
ΔH = 121.2 - 169.6 = -48.4 kcal/mol